**Geometry and vibrations of CC(C)[C@H]1C=C1c1ccc(C#N)cc1, C13H13N (computed, isolated molecules, Å, at the energy minimum)**

Frequencies (harmonic, cm-1): 34, 43, 63, 90, 124, 175, 213, 239, 245, 263, 326, 345, 368, 409, 447, 472, 480, 548, 554, 582, 642, 660, 708, 757, 786, 809, 853, 861, 894, 927, 951, 973, 980, 992, 1012, 1038, 1051, 1109, 1125, 1152, 1174, 1194, 1215, 1221, 1270, 1309, 1332, 1345, 1351, 1391, 1406, 1426, 1436, 1490, 1498, 1509, 1512, 1538, 1600, 1653, 1791, 2279, 3010, 3025, 3028, 3055, 3097, 3101, 3108, 3114, 3194, 3198, 3212, 3213, 3275
Zero-point energy: 579.4 kJ/mol
Entropy at 298.15 K (vibrations below 60 cm^-1 counted as 60): 481.1 J/(mol K)
Rotational constants (GHz): 1.709, 0.325, 0.296

27
C13H13N
C -0.23 2.53 -1.18
C 0.94 2.54 -0.21
C 2.21 2.01 -0.88
C 0.65 1.76 1.06
C -0.73 1.67 1.66
C -0.29 0.59 1.09
C -0.51 -0.79 0.70
C 0.50 -1.50 0.04
C 0.29 -2.81 -0.35
C -0.93 -3.43 -0.07
C -1.16 -4.79 -0.48
N -1.34 -5.88 -0.81
C -1.94 -2.73 0.60
C -1.73 -1.42 0.98
H -1.13 2.94 -0.73
H -0.45 1.51 -1.50
H 0.01 3.11 -2.07
H 1.13 3.58 0.09
H 2.05 1.00 -1.25
H 3.04 1.98 -0.18
H 2.50 2.63 -1.72
H 1.50 1.74 1.75
H -1.50 2.20 2.19
H 1.44 -1.01 -0.17
H 1.06 -3.37 -0.86
H -2.88 -3.22 0.80
H -2.50 -0.86 1.49